# Conformers, computed (isolated molecules, atoms numbered as in the SMILES, hydrogens last, machine-learned potential, ±0.004 eV)

## C=CCC(=O)C(=O)CCN

| conformer | shape | relative energy (eV) |
| --- | --- | --- |
| 1 | C1-C2-C3-C4 -127°; C2-C3-C4-O5 -6°; C3-C4-C6-O7 -21°; C4-C6-C8-C9 -90°; C6-C8-C9-N10 52° | 0.000 |
| 2 | C1-C2-C3-C4 -126°; C2-C3-C4-O5 -5°; C3-C4-C6-O7 -2°; C4-C6-C8-C9 -179°; C6-C8-C9-N10 66° | 0.006 |
| 3 | C1-C2-C3-C4 126°; C2-C3-C4-O5 6°; C3-C4-C6-O7 -30°; C4-C6-C8-C9 -51°; C6-C8-C9-N10 -42° | 0.006 |
| 4 | C1-C2-C3-C4 127°; C2-C3-C4-O5 5°; C3-C4-C6-O7 -6°; C4-C6-C8-C9 -177°; C6-C8-C9-N10 65° | 0.006 |
| 5 | C1-C2-C3-C4 -130°; C2-C3-C4-O5 -5°; C3-C4-C6-O7 -28°; C4-C6-C8-C9 -53°; C6-C8-C9-N10 -42° | 0.008 |

## C=CCC(=O)C(=O)CCl

| conformer | shape | relative energy (eV) |
| --- | --- | --- |
| 1 | C1-C2-C3-C4 107°; C2-C3-C4-O5 103°; C3-C4-C6-O7 -29°; C4-C6-C8-Cl9 -69° | 0.000 |
| 2 | C1-C2-C3-C4 -103°; C2-C3-C4-O5 -94°; C3-C4-C6-O7 14°; C4-C6-C8-Cl9 -179° | 0.006 |
| 3 | C1-C2-C3-C4 -107°; C2-C3-C4-O5 112°; C3-C4-C6-O7 -9°; C4-C6-C8-Cl9 178° | 0.007 |
| 4 | C1-C2-C3-C4 127°; C2-C3-C4-O5 5°; C3-C4-C6-O7 -1°; C4-C6-C8-Cl9 -179° | 0.008 |
| 5 | C1-C2-C3-C4 -127°; C2-C3-C4-O5 -4°; C3-C4-C6-O7 -23°; C4-C6-C8-Cl9 -71° | 0.009 |

## C=CCC(=O)C(=O)Cc1ccc(C#N)cc1

| conformer | shape | relative energy (eV) |
| --- | --- | --- |
| 1 | C1-C2-C3-C4 -102°; C2-C3-C4-O5 -99°; C3-C4-C6-O7 30°; C4-C6-C8-C9 73°; C6-C8-C9-C10 79° | 0.000 |
| 2 | C1-C2-C3-C4 -103°; C2-C3-C4-O5 116°; C3-C4-C6-O7 -25°; C4-C6-C8-C9 -74°; C6-C8-C9-C10 -82° | 0.015 |
| 3 | C1-C2-C3-C4 126°; C2-C3-C4-O5 5°; C3-C4-C6-O7 -10°; C4-C6-C8-C9 -78°; C6-C8-C9-C10 -79° | 0.027 |
| 4 | C1-C2-C3-C4 126°; C2-C3-C4-O5 3°; C3-C4-C6-O7 -9°; C4-C6-C8-C9 -79°; C6-C8-C9-C10 -82° | 0.028 |
| 5 | C1-C2-C3-C4 -126°; C2-C3-C4-O5 -4°; C3-C4-C6-O7 -10°; C4-C6-C8-C9 -79°; C6-C8-C9-C10 -80° | 0.028 |